# Isomers (calculated, isolated molecules, 298.15 K)

## C9H11N3O4S (±1.1 kJ/mol)

| isomer | ΔH relative to the lowest isomer listed (kJ/mol) |
| --- | --- |
| CC(=O)c1cnc(S[C@H]2COC[C@@H]2[N+](=O)[O-])[nH]1 | 0 |
| CC(=O)c1cnc(S[C@H]2COC[C@H]2[N+](=O)[O-])[nH]1 | 4 |

## C8H12N6O3S (±1.2 kJ/mol)

| isomer | ΔH relative to the lowest isomer listed (kJ/mol) |
| --- | --- |
| CC(=O)[C@H]1[C@H](C)S[C@]1(NO)C(=O)Nc1nn[nH]n1 | 0 |
| CC(=O)[C@H]1[C@@H](C)S[C@]1(NO)C(=O)Nc1nn[nH]n1 | 3 |
| CC(=O)[C@H]1[C@H](C)S[C@@]1(NO)C(=O)Nc1nn[nH]n1 | 6 |
| CC(=O)[C@H]1[C@@H](C)S[C@@]1(NO)C(=O)Nc1nn[nH]n1 | 8 |

## C12H26N4 (±1.1 kJ/mol)

| isomer | ΔH relative to the lowest isomer listed (kJ/mol) |
| --- | --- |
| CC(C)(C)[C@]12CNCC[C@H]1[C@@H](N)[C@H](N)NC2 | 0 |
| CC(C)(C)[C@]12CNCC[C@H]1[C@H](N)[C@@H](N)NC2 | 3 |
| CC(C)(C)[C@]12CNCC[C@H]1[C@H](N)[C@H](N)NC2 | 6 |
| CC(C)(C)[C@]12CNCC[C@H]1[C@@H](N)[C@@H](N)NC2 | 10 |

## C2H6BF (±0.9 kJ/mol)

| isomer | ΔH relative to the lowest isomer listed (kJ/mol) |
| --- | --- |
| CBCF | 0 |
| BCCF | 39 |

## C7H16N2S2 (±0.9 kJ/mol)

| isomer | ΔH relative to the lowest isomer listed (kJ/mol) |
| --- | --- |
| CS[C@H]1CCSCC[C@@H]1NN | 0 |
| CS[C@H]1CCSCC[C@H]1NN | 7 |

## C5H7F3O2 (±1.9 kJ/mol)

| isomer | ΔH relative to the lowest isomer listed (kJ/mol) |
| --- | --- |
| C[C@H](CC(=O)O)C(F)(F)F | 0 |
| C[C@H](CC(F)(F)F)C(=O)O | 6 |
| CC(=O)O[C@H](C)C(F)(F)F | 40 |
| CC(=O)OCCC(F)(F)F | 42 |
| COCCC(=O)C(F)(F)F | 179 |
| COC[C@H]1O[C@@H]1C(F)(F)F | 265 |